**Proton affinities (calculated, gas phase, 298.15 K, from a machine-learned potential, ±0.02 eV)**

**CSc1ccc(C#N)cn1**

ion formed	atom	proton affinity (eV)
CSc1ccc(C#N)c[nH+]1	N	9.177
CSc1ccc(C#[NH+])cn1	N	8.469
C[SH+]c1ccc(C#N)cn1	S	8.192

**CSc1ccc(C#N)nc1**

ion formed	atom	proton affinity (eV)
CSc1ccc(C#N)[nH+]c1	N	9.200
CSc1ccc(C#[NH+])nc1	N	8.527
C[SH+]c1ccc(C#N)nc1	S	8.041

**CSc1ccc(C(=O)O)cn1**

ion formed	atom	proton affinity (eV)
CSc1ccc(C(=O)O)c[nH+]1	N	9.515
CSc1ccc(C(O)=[OH+])cn1	O	8.606
C[SH+]c1ccc(C(=O)O)cn1	S	8.428

**CSc1ccc(C(=O)O)nc1**

ion formed	atom	proton affinity (eV)
CSc1ccc(C(=O)O)[nH+]c1	N	9.607
CSc1ccc(C(O)=[OH+])nc1	O	9.009
C[SH+]c1ccc(C(=O)O)nc1	S	8.125

**CSc1ccc(C(C)(C)C)nc1**

ion formed	atom	proton affinity (eV)
CSc1ccc(C(C)(C)C)[nH+]c1	N	10.041
C[SH+]c1ccc(C(C)(C)C)nc1	S	8.629

**CSc1ccc(C(C)=O)cn1**

ion formed	atom	proton affinity (eV)
CSc1ccc(C(C)=O)c[nH+]1	N	9.566
C[SH+]c1ccc(C(C)=O)cn1	S	8.461